## Computed bond lengths and angles (gas phase, atoms numbered as in the SMILES, hydrogens last)

### CC(C)/C=C\C=C\CC#N

| bond | length (Å) |
| --- | --- |
| C1-C2 | 1.528 |
| C2-C3 | 1.528 |
| C2-C4 | 1.498 |
| C4=C5 | 1.342 |
| C5-C6 | 1.454 |
| C6=C7 | 1.338 |
| C7-C8 | 1.504 |
| C8-C9 | 1.462 |
| C9#N10 | 1.156 |
| C1-H11 | 1.090 |
| C1-H12 | 1.091 |
| C1-H13 | 1.089 |
| C2-H14 | 1.090 |
| C3-H15 | 1.091 |
| C3-H16 | 1.089 |
| C3-H17 | 1.090 |
| C4-H18 | 1.087 |
| C5-H19 | 1.084 |
| C6-H20 | 1.083 |
| C7-H21 | 1.084 |
| C8-H22 | 1.092 |
| C8-H23 | 1.092 |

| angle | value (degrees) |
| --- | --- |
| C1-C2-C3 | 110.5 |
| C1-C2-C4 | 109.9 |
| C3-C2-C4 | 109.9 |
| C2-C4-C5 | 127.8 |
| C4-C5-C6 | 125.9 |
| C5-C6-C7 | 122.6 |
| C6-C7-C8 | 125.2 |
| C7-C8-C9 | 113.2 |
| C8-C9-N10 | 178.8 |

### CC(C)/C=C/C=C/CC(=O)O

| bond | length (Å) |
| --- | --- |
| C1-C2 | 1.528 |
| C2-C3 | 1.528 |
| C2-C4 | 1.497 |
| C4=C5 | 1.339 |
| C5-C6 | 1.452 |
| C6=C7 | 1.338 |
| C7-C8 | 1.492 |
| C8-C9 | 1.507 |
| C9=O10 | 1.202 |
| C9-O11 | 1.350 |
| C1-H12 | 1.092 |
| C1-H13 | 1.089 |
| C1-H14 | 1.090 |
| C2-H15 | 1.093 |
| C3-H16 | 1.089 |
| C3-H17 | 1.090 |
| C3-H18 | 1.091 |
| C4-H19 | 1.088 |
| C5-H20 | 1.086 |
| C6-H21 | 1.086 |
| C7-H22 | 1.083 |
| C8-H23 | 1.094 |
| C8-H24 | 1.090 |
| O11-H25 | 0.965 |

| angle | value (degrees) |
| --- | --- |
| C1-C2-C3 | 110.4 |
| C1-C2-C4 | 110.4 |
| C3-C2-C4 | 110.5 |
| C2-C4-C5 | 125.1 |
| C4-C5-C6 | 123.7 |
| C5-C6-C7 | 123.8 |
| C6-C7-C8 | 123.4 |
| C7-C8-C9 | 112.8 |
| C8-C9-O10 | 126.2 |
| C8-C9-O11 | 111.2 |
| O10-C9-O11 | 122.6 |

### CC(C)/C=C/C=C\CC(=O)O

| bond | length (Å) |
| --- | --- |
| C1-C2 | 1.528 |
| C2-C3 | 1.528 |
| C2-C4 | 1.497 |
| C4=C5 | 1.340 |
| C5-C6 | 1.453 |
| C6=C7 | 1.341 |
| C7-C8 | 1.495 |
| C8-C9 | 1.506 |
| C9=O10 | 1.201 |
| C9-O11 | 1.351 |
| C1-H12 | 1.090 |
| C1-H13 | 1.091 |
| C1-H14 | 1.089 |
| C2-H15 | 1.093 |
| C3-H16 | 1.091 |
| C3-H17 | 1.089 |
| C3-H18 | 1.090 |
| C4-H19 | 1.088 |
| C5-H20 | 1.085 |
| C6-H21 | 1.084 |
| C7-H22 | 1.081 |
| C8-H23 | 1.095 |
| C8-H24 | 1.088 |
| O11-H25 | 0.965 |

| angle | value (degrees) |
| --- | --- |
| C1-C2-C3 | 110.4 |
| C1-C2-C4 | 110.5 |
| C3-C2-C4 | 110.4 |
| C2-C4-C5 | 125.2 |
| C4-C5-C6 | 123.0 |
| C5-C6-C7 | 126.5 |
| C6-C7-C8 | 125.4 |
| C7-C8-C9 | 112.5 |
| C8-C9-O10 | 126.4 |
| C8-C9-O11 | 111.0 |
| O10-C9-O11 | 122.5 |

### CC(C)/C=C\C=C/CC(=O)O

| bond | length (Å) |
| --- | --- |
| C1-C2 | 1.527 |
| C2-C3 | 1.529 |
| C2-C4 | 1.499 |
| C4=C5 | 1.343 |
| C5-C6 | 1.454 |
| C6=C7 | 1.342 |
| C7-C8 | 1.496 |
| C8-C9 | 1.506 |
| C9=O10 | 1.202 |
| C9-O11 | 1.350 |
| C1-H12 | 1.089 |
| C1-H13 | 1.092 |
| C1-H14 | 1.090 |
| C2-H15 | 1.091 |
| C3-H16 | 1.089 |
| C3-H17 | 1.091 |
| C3-H18 | 1.090 |
| C4-H19 | 1.087 |
| C5-H20 | 1.083 |
| C6-H21 | 1.082 |
| C7-H22 | 1.082 |
| C8-H23 | 1.088 |
| C8-H24 | 1.095 |
| O11-H25 | 0.965 |

| angle | value (degrees) |
| --- | --- |
| C1-C2-C3 | 110.5 |
| C1-C2-C4 | 110.1 |
| C3-C2-C4 | 110.0 |
| C2-C4-C5 | 127.8 |
| C4-C5-C6 | 125.7 |
| C5-C6-C7 | 125.7 |
| C6-C7-C8 | 125.6 |
| C7-C8-C9 | 112.6 |
| C8-C9-O10 | 126.4 |
| C8-C9-O11 | 111.0 |
| O10-C9-O11 | 122.6 |

### CC(C)/C=C\C=C\CC(=O)O

| bond | length (Å) |
| --- | --- |
| C1-C2 | 1.528 |
| C2-C3 | 1.528 |
| C2-C4 | 1.499 |
| C4=C5 | 1.342 |
| C5-C6 | 1.453 |
| C6=C7 | 1.339 |
| C7-C8 | 1.492 |
| C8-C9 | 1.507 |
| C9=O10 | 1.201 |
| C9-O11 | 1.350 |
| C1-H12 | 1.091 |
| C1-H13 | 1.089 |
| C1-H14 | 1.090 |
| C2-H15 | 1.091 |
| C3-H16 | 1.090 |
| C3-H17 | 1.089 |
| C3-H18 | 1.091 |
| C4-H19 | 1.087 |
| C5-H20 | 1.084 |
| C6-H21 | 1.084 |
| C7-H22 | 1.083 |
| C8-H23 | 1.094 |
| C8-H24 | 1.089 |
| O11-H25 | 0.966 |

| angle | value (degrees) |
| --- | --- |
| C1-C2-C3 | 110.4 |
| C1-C2-C4 | 110.0 |
| C3-C2-C4 | 110.1 |
| C2-C4-C5 | 127.7 |
| C4-C5-C6 | 126.4 |
| C5-C6-C7 | 122.9 |
| C6-C7-C8 | 123.4 |
| C7-C8-C9 | 112.9 |
| C8-C9-O10 | 126.2 |
| C8-C9-O11 | 111.2 |
| O10-C9-O11 | 122.7 |

### CC(C)/C=C\C=C\N(C)C

| bond | length (Å) |
| --- | --- |
| C1-C2 | 1.528 |
| C2-C3 | 1.528 |
| C2-C4 | 1.499 |
| C4=C5 | 1.343 |
| C5-C6 | 1.450 |
| C6=C7 | 1.349 |
| C7-N8 | 1.381 |
| N8-C9 | 1.449 |
| N8-C10 | 1.443 |
| C1-H11 | 1.092 |
| C1-H12 | 1.091 |
| C1-H13 | 1.089 |
| C2-H14 | 1.091 |
| C3-H15 | 1.091 |
| C3-H16 | 1.091 |
| C3-H17 | 1.089 |
| C4-H18 | 1.086 |
| C5-H19 | 1.085 |
| C6-H20 | 1.080 |
| C7-H21 | 1.085 |
| C9-H22 | 1.097 |
| C9-H23 | 1.088 |
| C9-H24 | 1.088 |
| C10-H25 | 1.098 |
| C10-H26 | 1.088 |
| C10-H27 | 1.088 |

| angle | value (degrees) |
| --- | --- |
| C1-C2-C3 | 110.3 |
| C1-C2-C4 | 110.3 |
| C3-C2-C4 | 110.2 |
| C2-C4-C5 | 127.1 |
| C4-C5-C6 | 126.9 |
| C5-C6-C7 | 121.0 |
| C6-C7-N8 | 127.2 |
| C7-N8-C9 | 115.6 |
| C7-N8-C10 | 117.0 |
| C9-N8-C10 | 114.4 |